## Molecules in contact, calculated (isolated molecules, best geometry found, against the relaxed molecules far apart, ±0.4 kJ/mol)

pair: binding energy (kJ/mol); closest contact
CO[SiH2]C(C)C with CNC: 19.2; O···H 2.10 Å
CBCC(=O)O with CCl: 26.3; O···H 2.28 Å

18
CBCC(=O)O and CCl, binding energy 26.3 kJ/mol
C 1.5952 -0.2538 -0.6697
B 0.7246 -1.2104 0.2058
C -0.0505 -0.7165 1.5012
C -0.1828 0.7616 1.5810
O -1.0657 1.4238 1.0888
O 0.8518 1.3389 2.2297
H 2.5653 -0.1773 -0.1618
H 1.2092 0.7637 -0.7455
H 1.7936 -0.6407 -1.6671
H 0.8162 -2.3924 0.0769
H -1.0398 -1.1688 1.5289
H 0.5160 -1.0879 2.3586
H 0.7012 2.2912 2.1768
C -1.7151 0.3670 -1.9400
Cl -1.4065 -1.3323 -1.4855
H -1.7804 0.9438 -1.0251
H -0.8880 0.6984 -2.5569
H -2.6443 0.3916 -2.4961